Vibrations, computed (gas phase, harmonic)

C=CCCSC(=O)Cc1ccc(OC)cc1, C13H16O2S

Frequencies (harmonic, cm-1): 30, 34, 41, 69, 76, 94, 106, 114, 166, 200, 234, 260, 281, 300, 341, 367, 406, 421, 424, 433, 494, 522, 528, 604, 645, 647, 683, 702, 734, 782, 820, 825, 839, 858, 927, 938, 939, 952, 959, 973, 1012, 1032, 1038, 1052, 1082, 1104, 1130, 1183, 1196, 1209, 1214, 1224, 1227, 1237, 1289, 1307, 1317, 1328, 1336, 1352, 1357, 1452, 1455, 1459, 1478, 1480, 1486, 1507, 1518, 1554, 1630, 1662, 1694, 1743, 3021, 3027, 3061, 3068, 3082, 3089, 3122, 3130, 3139, 3158, 3158, 3177, 3183, 3205, 3219, 3232
Zero-point energy: 689.0 kJ/mol
Entropy at 298.15 K (vibrations below 60 cm^-1 counted as 60): 546.0 J/(mol K)
Rotational constants (GHz): 0.870, 0.282, 0.252

C=CCCSC(=O)Cc1ccco1, C10H12O2S

Frequencies (harmonic, cm-1): 29, 45, 53, 67, 91, 108, 122, 216, 257, 279, 296, 355, 402, 432, 496, 564, 610, 636, 648, 674, 705, 746, 786, 819, 829, 878, 899, 924, 928, 937, 948, 960, 1013, 1028, 1036, 1049, 1105, 1109, 1178, 1208, 1223, 1237, 1244, 1287, 1318, 1324, 1329, 1357, 1427, 1453, 1460, 1464, 1487, 1544, 1638, 1694, 1743, 3027, 3068, 3069, 3083, 3131, 3136, 3140, 3159, 3234, 3258, 3269, 3291
Zero-point energy: 523.7 kJ/mol
Entropy at 298.15 K (vibrations below 60 cm^-1 counted as 60): 485.5 J/(mol K)
Rotational constants (GHz): 1.121, 0.538, 0.455